**Isomers, calculated (gas phase, 298.15 K)**

C5H8O3S (±0.008 eV):

isomer,ΔH relative to the lowest isomer listed (eV)
O=C(O)[C@H](S)C[C@@H]1CO1,0.000
O=C(O)[C@H](S)C[C@H]1CO1,0.001

C8H7NO (±0.02 eV):

isomer,ΔH relative to the lowest isomer listed (eV)
N#Cc1ccc(CO)cc1,0.000
C#CCC(=O)/C=C/CC#N,2.294
C#CCc1cc[nH]c(=O)c1,1.145
C#Cc1ncccc1CO,1.677

C11H13FO2 (±0.01 eV):

isomer,ΔH relative to the lowest isomer listed (eV)
OC[C@H](Cc1ccc(F)cc1)[C@H]1CO1,0.000
OC[C@H](Cc1ccc(F)cc1)[C@@H]1CO1,0.035

C13H16N2O2 (±0.012 eV):

isomer,ΔH relative to the lowest isomer listed (eV)
NC[C@H]1C=CCC[C@@H]1c1ccc([N+](=O)[O-])cc1,0.000
NC[C@H]1C=CCC[C@H]1c1ccc([N+](=O)[O-])cc1,0.073

C18H19NO3 (±0.014 eV):

isomer,ΔH relative to the lowest isomer listed (eV)
C/C(=C\c1cccc([C@H](C)COc2ccccc2)c1)[N+](=O)[O-],0.000
C/C(=C/c1cccc([C@H](C)COc2ccccc2)c1)[N+](=O)[O-],0.145

C11H8F3N5 (±0.013 eV):

isomer,ΔH relative to the lowest isomer listed (eV)
FC(F)(F)c1nc(/N=C/c2ncc[nH]2)cc2c1NC2,0.000
FC(F)(F)c1nc(/N=C\c2ncc[nH]2)cc2c1NC2,0.115